Interaction energies (calculated, gas phase, molecules kept rigid in the shapes that they have in contact, zero with the same shapes far apart, machine-learned potential, ±0.4 kJ/mol):

NC(N)=[NH2+] and O=S=O, H···O

| distance (Å) | energy (kJ/mol) |
| --- | --- |
| 1.63 | -25.9 |
| 1.83 | -48.7 |
| 2.03 | -53.4 |
| 2.23 | -50.8 |
| 2.43 | -45.7 |
| 2.73 | -37.6 |
| 3.03 | -30.8 |
| 3.53 | -22.8 |
| 4.03 | -17.5 |
| 5.03 | -11.4 |
| 6.03 | -8.0 |
| 8.03 | -4.9 |

Br and ClC(Cl)Cl, Br···Cl

| distance (Å) | energy (kJ/mol) |
| --- | --- |
| 3.48 | -4.7 |
| 3.68 | -9.8 |
| 3.88 | -11.0 |
| 4.08 | -10.3 |
| 4.28 | -8.9 |
| 4.58 | -6.6 |
| 4.88 | -4.7 |
| 5.38 | -2.5 |
| 5.88 | -1.3 |
| 6.88 | -0.3 |
| 7.88 | -0.1 |
| 9.88 | 0.0 |